**Enthalpies of isomers of C10H23NSSi, computed (gas phase, 298.15 K, machine-learned potential, ±1 kJ/mol)**

isomer	ΔH relative to the lowest isomer listed (kJ/mol)
CC(C)N1C[C@H](S)[C@@H]([Si](C)(C)C)C1	0
CC(C)N1C[C@H](S)[C@H]([Si](C)(C)C)C1	5